Calculated tautomeric equilibria (gas phase, 298.15 K, ±2 kJ/mol):

tautomer A,tautomer B,ΔH (A to B) (kJ/mol),ΔG (A to B) (kJ/mol)
C#Cc1ncc(Br)[nH]1,C#Cc1nc(Br)c[nH]1,-5,-5
OC1=C(F)CC(Br)O1,O=C1OC(Br)CC1F,-112,-111
CC(=O)OCOC(O)=CC(=O)O,CC(=O)OCOC(=O)CC(=O)O,-39,-43
C=C(O)OCOC(O)=CC(=O)O,CC(=O)OCOC(=O)CC(=O)O,-156,-162
CC(=O)OCOC(=O)C=C(O)O,CC(=O)OCOC(=O)CC(=O)O,-32,-35
C=C(O)OCOC(=O)CC(=O)O,CC(=O)OCOC(=O)CC(=O)O,-112,-115
O=[N+]([O-])C=C(O)Cc1ccccc1,O=C(Cc1ccccc1)C[N+](=O)[O-],4,1
[O-][N+](O)=C=C(O)Cc1ccccc1,O=C(Cc1ccccc1)C[N+](=O)[O-],-190,-188
[O-][N+](O)=CC(O)=Cc1ccccc1,O=C(Cc1ccccc1)C[N+](=O)[O-],-38,-41
O=[N+]([O-])CC(O)=Cc1ccccc1,O=C(Cc1ccccc1)C[N+](=O)[O-],-19,-22
CN(CCN)C(=O)C=C(O)O,CN(CCN)C(=O)CC(=O)O,-37,-40
CN(CCN)C(O)=CC(=O)O,CN(CCN)C(=O)CC(=O)O,-27,-30
OC1=C(Br)CC(Br)CC1,O=C1CCC(Br)CC1Br,-23,-23
OC1=CCC(Br)CC1Br,O=C1CCC(Br)CC1Br,-33,-32